# Electron affinities of radicals (calculated, isolated molecules, 298.15 K, ±2 kJ/mol)

| radical | anion | electron affinity (kJ/mol) |
| --- | --- | --- |
| C[N]C(=O)COC | C[N-]C(=O)COC | 266 |
| CNC(=O)[CH]OC | CNC(=O)[CH-]OC | 102 |
| C[N]C(=O)COC(C)=O | C[N-]C(=O)COC(C)=O | 279 |
| CNC(=O)[CH]OC(C)=O | CNC(=O)[CH-]OC(C)=O | 154 |
| [CH2]C(=O)OCC(=O)NC | [CH2-]C(=O)OCC(=O)NC | 227 |
| C[N]C(=O)COC(F)(F)F | C[N-]C(=O)COC(F)(F)F | 301 |
| CNC(=O)[CH]OC(F)(F)F | CNC(=O)[CH-]OC(F)(F)F | 178 |